Tautomers, calculated (gas phase, 298.15 K, machine-learned potential, ±0.02 eV):

tautomer A: tautomer B | ΔH (A to B) (eV) | ΔG (A to B) (eV)
CC(=O)Oc1cscc1C(=O)O: C=C(O)Oc1cscc1C(=O)O | 1.240 | 1.233
CC(=O)Oc1cscc1C=O: C=C(O)Oc1cscc1C=O | 1.094 | 1.128
CC(=O)Oc1cscc1CN: C=C(O)Oc1cscc1CN | 0.904 | 0.971
CC(=O)Oc1cscc1Cc1ccccc1: C=C(O)Oc1cscc1Cc1ccccc1 | 1.098 | 1.097